# Isomers of C16H26N2O4 (computed, isolated molecules, 298.15 K, ±0.9 kcal/mol)

isomer                                                      ΔH relative to the lowest isomer listed (kcal/mol)
CCOc1nc(CN)ccc1[C@@H](O)COC1(OC)CCCC1                       4.6
CC(=O)N[C@@H]1CN(C(=O)C[C@H]2C[C@@H]2O)CC[C@H]2CCOC[C@H]21  0.0